**Conformers of CO[C@@]12CCCCC[C@@H]1C2, computed (gas phase, atoms numbered as in the SMILES, hydrogens last, ±0.4 kJ/mol)**

| conformer | shape | energy above the lowest (kJ/mol) |
| --- | --- | --- |
| 1 | C1-O2-C3-C4 76° | 0.0 |
| 2 | C1-O2-C3-C4 -71° | 7.7 |
| 3 | C1-O2-C3-C4 -71° | 8.8 |
| 4 | C1-O2-C3-C4 -103° | 13.2 |
| 5 | C1-O2-C3-C4 70° | 16.8 |